## Computed conformers (gas phase, atoms numbered as in the SMILES, hydrogens last, ±0.1 kcal/mol)

### CC(C)(C)[C@H]1[C@@H](N(OC[C@H](O)c2ccncn2)B(O)O)N1C(N)=O

{"conformer": "1", "shape": "C1-C2-C5-C6 -26°; C5-C6-N7-O8 134°; C6-N7-O8-C9 -103°; N7-O8-C9-C10 -155°; O8-C9-C10-O11 67°; hydrogen bond O11-H···O20 2.28 Å; hydrogen bond N23-H···N17 2.26 Å", "delta_e_kcal_per_mol": 0.00}
{"conformer": "2", "shape": "C1-C2-C5-C6 -22°; C5-C6-N7-O8 138°; C6-N7-O8-C9 -125°; N7-O8-C9-C10 110°; O8-C9-C10-O11 -72°; hydrogen bond N23-H···O11 2.16 Å", "delta_e_kcal_per_mol": 1.01}
{"conformer": "3", "shape": "C1-C2-C5-C6 -26°; C5-C6-N7-O8 132°; C6-N7-O8-C9 -110°; N7-O8-C9-C10 -172°; O8-C9-C10-O11 -168°; hydrogen bond O11-H···N17 1.98 Å", "delta_e_kcal_per_mol": 3.17}
{"conformer": "4", "shape": "C1-C2-C5-C6 -142°; C5-C6-N7-O8 136°; C6-N7-O8-C9 -110°; N7-O8-C9-C10 172°; O8-C9-C10-O11 68°; hydrogen bond O11-H···N17 2.01 Å", "delta_e_kcal_per_mol": 5.86}
{"conformer": "5", "shape": "C1-C2-C5-C6 -159°; C5-C6-N7-O8 -93°; C6-N7-O8-C9 134°; N7-O8-C9-C10 -170°; O8-C9-C10-O11 -68°; hydrogen bond O11-H···N17 2.01 Å", "delta_e_kcal_per_mol": 10.94}

### CC(C)(C)[C@H]1[C@@H](N(OC[C@@H](O)c2ccncn2)B(O)O)N1C(N)=O

{"conformer": "1", "shape": "C1-C2-C5-C6 99°; C5-C6-N7-O8 135°; C6-N7-O8-C9 -102°; N7-O8-C9-C10 -85°; O8-C9-C10-O11 165°; hydrogen bond O11-H···N17 1.96 Å", "delta_e_kcal_per_mol": 0.00}
{"conformer": "2", "shape": "C1-C2-C5-C6 -143°; C5-C6-N7-O8 140°; C6-N7-O8-C9 -101°; N7-O8-C9-C10 164°; O8-C9-C10-O11 81°; hydrogen bond N23-H···N17 2.16 Å", "delta_e_kcal_per_mol": 3.94}

### CC(C)(C)[C@H]1[C@H](N)CCC[C@]1(C)C(=O)O

{"conformer": "1", "shape": "C1-C2-C5-C6 83°; C5-C6-N7-H27 -64°; C10-C11-C13-O14 101°; C11-C13-O15-H38 175°; C2 on C5 equatorial; N7 on C6 equatorial; C12 on C11 axial; C13 on C11 equatorial", "delta_e_kcal_per_mol": 0.00}
{"conformer": "2", "shape": "C1-C2-C5-C6 -38°; C5-C6-N7-H27 -168°; C10-C11-C13-O14 -74°; C11-C13-O15-H38 -175°; C2 on C5 equatorial; N7 on C6 equatorial; C12 on C11 axial; C13 on C11 equatorial", "delta_e_kcal_per_mol": 0.97}
{"conformer": "3", "shape": "C1-C2-C5-C6 -38°; C5-C6-N7-H27 61°; C10-C11-C13-O14 102°; C11-C13-O15-H38 175°; C2 on C5 equatorial; N7 on C6 equatorial; C12 on C11 axial; C13 on C11 equatorial", "delta_e_kcal_per_mol": 1.22}
{"conformer": "4", "shape": "C1-C2-C5-C6 -57°; C5-C6-N7-H27 -60°; C10-C11-C13-O14 -73°; C11-C13-O15-H38 -176°", "delta_e_kcal_per_mol": 3.36}
{"conformer": "5", "shape": "C1-C2-C5-C6 151°; C5-C6-N7-H27 41°; C10-C11-C13-O14 -173°; C11-C13-O15-H38 174°; C2 on C5 axial; N7 on C6 axial; C12 on C11 equatorial; C13 on C11 axial", "delta_e_kcal_per_mol": 4.09}